**Isomers, calculated (isolated molecules, 298.15 K)**

C8H12OS (±0.02 eV):

| isomer | enthalpy above the lowest of these (eV) |
| --- | --- |
| O=C(/C=C\S)CC1CCC1 | 0.000 |
| OCC/C=C/C=C/C=C/S | 0.285 |

C6H8F3NO2 (±0.01 eV):

| isomer | enthalpy above the lowest of these (eV) |
| --- | --- |
| O=[N+]([O-])[C@@H]1CC[C@@H](C(F)(F)F)C1 | 0.000 |
| O=[N+]([O-])[C@@H]1CC[C@H](C(F)(F)F)C1 | 0.072 |

C10H19N3S (±0.01 eV):

| isomer | enthalpy above the lowest of these (eV) |
| --- | --- |
| NN[C@@H]1CC[C@H](/N=C\C2CCCC2)S1 | 0.150 |
| NN[C@@H]1CC[C@H](/N=C/C2CCCC2)S1 | 0.000 |
| NN[C@@H]1CC[C@@H](/N=C\C2CCCC2)S1 | 0.233 |
| NN[C@@H]1CC[C@@H](/N=C/C2CCCC2)S1 | 0.105 |